Computed conformers of C#CCC1=CCC[C@H]1c1ccc(Cl)cc1 (isolated molecules, atoms numbered as in the SMILES, hydrogens last, machine-learned potential, ±0.1 kcal/mol)

conformer	shape	energy above the lowest (kcal/mol)
1	C2-C3-C4-C5 -1°; C7-C8-C9-C10 64°	0.00
2	C2-C3-C4-C5 119°; C7-C8-C9-C10 -119°	0.11
3	C2-C3-C4-C5 125°; C7-C8-C9-C10 -128°	0.36
4	C2-C3-C4-C5 -122°; C7-C8-C9-C10 -110°	1.55
5	C2-C3-C4-C5 -101°; C7-C8-C9-C10 -120°	2.16